Computed vibrations (isolated molecules, harmonic):

**COC(=O)n1cccc1NC(=O)[C@@H]1CC[C@@H](C(=O)O)CC1, C14H18N2O5**

Frequencies (harmonic, cm-1): 10, 30, 31, 40, 53, 87, 101, 108, 141, 152, 165, 180, 183, 216, 226, 232, 288, 313, 334, 353, 371, 400, 454, 460, 490, 502, 559, 596, 598, 632, 651, 659, 713, 720, 741, 762, 786, 788, 806, 821, 831, 854, 891, 896, 917, 918, 936, 978, 992, 993, 1037, 1057, 1061, 1074, 1098, 1120, 1128, 1149, 1172, 1180, 1189, 1203, 1210, 1243, 1246, 1269, 1274, 1291, 1313, 1320, 1335, 1338, 1362, 1372, 1375, 1383, 1386, 1416, 1430, 1444, 1490, 1492, 1495, 1498, 1501, 1510, 1510, 1557, 1584, 1632, 1745, 1778, 1812, 3017, 3022, 3037, 3038, 3041, 3047, 3073, 3084, 3090, 3096, 3100, 3160, 3190, 3258, 3304, 3310, 3573, 3771
Zero-point energy: 200.5 kcal/mol
Entropy at 298.15 K (vibrations below 60 cm^-1 counted as 60): 611.4 J/(mol K)
Rotational constants (GHz): 0.682, 0.117, 0.105

**COC(=O)n1cccn1, C5H6N2O2**

Frequencies (harmonic, cm-1): 81, 109, 152, 182, 204, 334, 425, 534, 606, 656, 778, 785, 828, 882, 916, 927, 950, 1022, 1054, 1095, 1189, 1204, 1231, 1257, 1320, 1392, 1436, 1461, 1495, 1499, 1509, 1575, 1808, 3071, 3156, 3190, 3253, 3276, 3296
Zero-point energy: 71.7 kcal/mol
Entropy at 298.15 K (vibrations below 60 cm^-1 counted as 60): 369.5 J/(mol K)
Rotational constants (GHz): 4.702, 1.155, 0.933